Electron affinities of radicals (computed, isolated molecules, 298.15 K, from a machine-learned potential, ±1.9 kJ/mol):

{"radical": "C=C[CH]C(=O)NCN", "anion": "C=C[CH-]C(=O)NCN", "electron_affinity_kj_per_mol": 164}
{"radical": "C=CCC(=O)[N]CN", "anion": "C=CCC(=O)[N-]CN", "electron_affinity_kj_per_mol": 284}
{"radical": "C=CCC(=O)NC[NH]", "anion": "C=CCC(=O)NC[NH-]", "electron_affinity_kj_per_mol": 144}
{"radical": "C=C[CH]C(=O)NCN(C)C", "anion": "C=C[CH-]C(=O)NCN(C)C", "electron_affinity_kj_per_mol": 176}
{"radical": "C=CCC(=O)[N]CN(C)C", "anion": "C=CCC(=O)[N-]CN(C)C", "electron_affinity_kj_per_mol": 279}